Conformers (calculated, isolated molecules, atoms numbered as in the SMILES, hydrogens last, ±0.4 kJ/mol)

O=[N+]([O-])c1ccc(/C(C[SiH3])=N\O)cc1

{"conformer": "1", "shape": "O1-N2-C4-C5 180°; C6-C7-C8-C9 54°; C7-C8-C9-Si10 70°; C8-N11-O12-H22 177°", "energy_above_the_lowest_kj_per_mol": 0.00}
{"conformer": "2", "shape": "O1-N2-C4-C5 0°; C6-C7-C8-C9 134°; C7-C8-C9-Si10 102°; C8-N11-O12-H22 -177°", "energy_above_the_lowest_kj_per_mol": 3.75}

CS[C@@H](C[C@@H]1CO1)OC(C)=O

{"conformer": "1", "shape": "C1-S2-C3-C4 172°; S2-C3-C4-C5 -177°; C3-C4-C5-C6 142°; S2-C3-O8-C9 101°; C3-O8-C9-C10 179°", "energy_above_the_lowest_kj_per_mol": 0.00}
{"conformer": "2", "shape": "C1-S2-C3-C4 174°; S2-C3-C4-C5 -177°; C3-C4-C5-C6 -94°; S2-C3-O8-C9 136°; C3-O8-C9-C10 180°", "energy_above_the_lowest_kj_per_mol": 1.16}
{"conformer": "3", "shape": "C1-S2-C3-C4 176°; S2-C3-C4-C5 -171°; C3-C4-C5-C6 29°; S2-C3-O8-C9 125°; C3-O8-C9-C10 171°", "energy_above_the_lowest_kj_per_mol": 1.26}
{"conformer": "4", "shape": "C1-S2-C3-C4 171°; S2-C3-C4-C5 -71°; C3-C4-C5-C6 -86°; S2-C3-O8-C9 154°; C3-O8-C9-C10 -180°", "energy_above_the_lowest_kj_per_mol": 2.79}
{"conformer": "5", "shape": "C1-S2-C3-C4 170°; S2-C3-C4-C5 57°; C3-C4-C5-C6 -99°; S2-C3-O8-C9 149°; C3-O8-C9-C10 -179°", "energy_above_the_lowest_kj_per_mol": 3.17}

CS[C@@H](C[C@H]1CO1)OC(C)=O

{"conformer": "1", "shape": "C1-S2-C3-C4 -59°; S2-C3-C4-C5 -177°; C3-C4-C5-C6 -151°; S2-C3-O8-C9 136°; C3-O8-C9-C10 174°", "energy_above_the_lowest_kj_per_mol": 0.00}
{"conformer": "2", "shape": "C1-S2-C3-C4 174°; S2-C3-C4-C5 -178°; C3-C4-C5-C6 90°; S2-C3-O8-C9 105°; C3-O8-C9-C10 -179°", "energy_above_the_lowest_kj_per_mol": 0.85}
{"conformer": "3", "shape": "C1-S2-C3-C4 175°; S2-C3-C4-C5 -64°; C3-C4-C5-C6 101°; S2-C3-O8-C9 105°; C3-O8-C9-C10 -179°", "energy_above_the_lowest_kj_per_mol": 1.39}
{"conformer": "4", "shape": "C1-S2-C3-C4 170°; S2-C3-C4-C5 -66°; C3-C4-C5-C6 -139°; S2-C3-O8-C9 152°; C3-O8-C9-C10 -179°", "energy_above_the_lowest_kj_per_mol": 2.87}
{"conformer": "5", "shape": "C1-S2-C3-C4 -58°; S2-C3-C4-C5 -58°; C3-C4-C5-C6 -138°; S2-C3-O8-C9 145°; C3-O8-C9-C10 -178°", "energy_above_the_lowest_kj_per_mol": 4.63}

CC(=O)Nc1cc2cc(N)cc(O)c2cc1Cl

{"conformer": "1", "shape": "C1-C2-N4-C5 179°; C2-N4-C5-C6 1°; C8-C9-N10-H24 -151°; C11-C12-O13-H27 0°", "energy_above_the_lowest_kj_per_mol": 0.00}
{"conformer": "2", "shape": "C1-C2-N4-C5 -177°; C2-N4-C5-C6 -2°; C8-C9-N10-H24 21°; C11-C12-O13-H27 0°", "energy_above_the_lowest_kj_per_mol": 0.11}
{"conformer": "3", "shape": "C1-C2-N4-C5 176°; C2-N4-C5-C6 3°; C8-C9-N10-H24 -154°; C11-C12-O13-H27 179°", "energy_above_the_lowest_kj_per_mol": 6.14}
{"conformer": "4", "shape": "C1-C2-N4-C5 0°; C2-N4-C5-C6 43°; C8-C9-N10-H24 22°; C11-C12-O13-H27 -1°", "energy_above_the_lowest_kj_per_mol": 16.17}
{"conformer": "5", "shape": "C1-C2-N4-C5 1°; C2-N4-C5-C6 -44°; C8-C9-N10-H24 155°; C11-C12-O13-H27 178°", "energy_above_the_lowest_kj_per_mol": 21.97}

N[C@@H](Br)CO

{"conformer": "1", "shape": "H6-N1-C2-Br3 63°; N1-C2-C4-O5 178°; C2-C4-O5-H11 58°", "energy_above_the_lowest_kj_per_mol": 0.00}
{"conformer": "2", "shape": "H6-N1-C2-Br3 -54°; N1-C2-C4-O5 62°; C2-C4-O5-H11 -48°", "energy_above_the_lowest_kj_per_mol": 0.08}
{"conformer": "3", "shape": "H6-N1-C2-Br3 -69°; N1-C2-C4-O5 -52°; C2-C4-O5-H11 -177°", "energy_above_the_lowest_kj_per_mol": 9.32}
{"conformer": "4", "shape": "H6-N1-C2-Br3 -59°; N1-C2-C4-O5 -48°; C2-C4-O5-H11 86°", "energy_above_the_lowest_kj_per_mol": 10.91}
{"conformer": "5", "shape": "H6-N1-C2-Br3 62°; N1-C2-C4-O5 64°; C2-C4-O5-H11 170°", "energy_above_the_lowest_kj_per_mol": 14.97}

O=C(NOc1ccccc1)Nc1ccco1

{"conformer": "1", "shape": "O1-C2-N3-O4 159°; C2-N3-O4-C5 118°; N3-O4-C5-C6 -7°; O1-C2-N11-C12 0°; C2-N11-C12-C13 2°", "energy_above_the_lowest_kj_per_mol": 0.00}
{"conformer": "2", "shape": "O1-C2-N3-O4 159°; C2-N3-O4-C5 119°; N3-O4-C5-C6 -2°; O1-C2-N11-C12 -1°; C2-N11-C12-C13 5°", "energy_above_the_lowest_kj_per_mol": 0.04}
{"conformer": "3", "shape": "O1-C2-N3-O4 -159°; C2-N3-O4-C5 -119°; N3-O4-C5-C6 -172°; O1-C2-N11-C12 -4°; C2-N11-C12-C13 96°", "energy_above_the_lowest_kj_per_mol": 9.92}